**Bonds broken and formed (computed, isolated molecules, 298.15 K, bond dissociation enthalpies in kJ/mol, from a machine-learned potential, ±2 kJ/mol)**

NC(=O)CSCC(N)=O + CCl (chloromethane) -> CC(=O)CSCC(N)=O + NCl; broken C-N in NC(=O)CSCC(N)=O 424.2, C-Cl in CCl (chloromethane) 349.7; formed C-C in CC(=O)CSCC(N)=O 355.9, N-Cl in NCl 256.4; ΔH 773.9 - 612.3 = 161.6 kJ/mol

CN(C)C(=O)c1ccccc1F + ClCl (chlorine) -> Cl (hydrogen chloride) + CN(C)C(=O)c1cccc(Cl)c1F; broken H-C in CN(C)C(=O)c1ccccc1F 481.7, Cl-Cl in ClCl (chlorine) 242.0; formed H-Cl in Cl (hydrogen chloride) 431.1, C-Cl in CN(C)C(=O)c1cccc(Cl)c1F 403.5; ΔH 723.7 - 834.6 = -110.9 kJ/mol